Reaction enthalpies from bond strengths, calculated (gas phase, 298.15 K, bond dissociation enthalpies in kcal/mol, from a machine-learned potential, ±0.6 kcal/mol)

CSN1CCC(C)CC1=O + hydrogen fluoride (F) → fluoromethane (CF) + CSN1CCCCC1=O; broken C-C in CSN1CCC(C)CC1=O 89.5, F-H in hydrogen fluoride (F) 136.3; formed C-F in fluoromethane (CF) 110.3, C-H in CSN1CCCCC1=O 99.1; ΔH 225.8 - 209.4 = 16.4 kcal/mol

CSN1CCC(C=O)CC1=O + chloromethane (CCl) → CSN1CCC(C(C)=O)CC1=O + hydrogen chloride (Cl); broken C-H in CSN1CCC(C=O)CC1=O 89.5, C-Cl in chloromethane (CCl) 83.6; formed C-C in CSN1CCC(C(C)=O)CC1=O 84.7, H-Cl in hydrogen chloride (Cl) 103.0; ΔH 173.1 - 187.7 = -14.6 kcal/mol

CSN1CCC(c2ccccc2)CC1=O + water (O) → methanol (CO) + O=C1CC(c2ccccc2)CCN1S; broken C-S in CSN1CCC(c2ccccc2)CC1=O 66.1, O-H in water (O) 118.6; formed C-O in methanol (CO) 91.8, S-H in O=C1CC(c2ccccc2)CCN1S 75.9; ΔH 184.7 - 167.7 = 17.0 kcal/mol